Interaction energies, computed (gas phase, molecules kept rigid in the shapes that they have in contact, zero with the same shapes far apart, ±0.4 kJ/mol)

O=C=C[SiH3] and CNC(C)=O, Si···O

{"distance_angstrom": 2.44, "interaction_energy_kj_per_mol": -19.8}
{"distance_angstrom": 2.64, "interaction_energy_kj_per_mol": -29.4}
{"distance_angstrom": 2.84, "interaction_energy_kj_per_mol": -31.8}
{"distance_angstrom": 3.04, "interaction_energy_kj_per_mol": -30.3}
{"distance_angstrom": 3.24, "interaction_energy_kj_per_mol": -27.0}
{"distance_angstrom": 3.54, "interaction_energy_kj_per_mol": -21.3}
{"distance_angstrom": 3.84, "interaction_energy_kj_per_mol": -16.2}
{"distance_angstrom": 4.34, "interaction_energy_kj_per_mol": -9.7}
{"distance_angstrom": 4.84, "interaction_energy_kj_per_mol": -5.5}
{"distance_angstrom": 5.84, "interaction_energy_kj_per_mol": -1.4}
{"distance_angstrom": 6.84, "interaction_energy_kj_per_mol": -0.1}
{"distance_angstrom": 8.84, "interaction_energy_kj_per_mol": 0.2}

Nc1ccccc1 and N#N, C···N

{"distance_angstrom": 2.96, "interaction_energy_kj_per_mol": -2.8}
{"distance_angstrom": 3.16, "interaction_energy_kj_per_mol": -6.5}
{"distance_angstrom": 3.36, "interaction_energy_kj_per_mol": -7.4}
{"distance_angstrom": 3.56, "interaction_energy_kj_per_mol": -7.0}
{"distance_angstrom": 3.76, "interaction_energy_kj_per_mol": -6.1}
{"distance_angstrom": 4.06, "interaction_energy_kj_per_mol": -4.7}
{"distance_angstrom": 4.36, "interaction_energy_kj_per_mol": -3.6}
{"distance_angstrom": 4.86, "interaction_energy_kj_per_mol": -2.2}
{"distance_angstrom": 5.36, "interaction_energy_kj_per_mol": -1.3}
{"distance_angstrom": 6.36, "interaction_energy_kj_per_mol": -0.5}
{"distance_angstrom": 7.36, "interaction_energy_kj_per_mol": -0.2}
{"distance_angstrom": 9.36, "interaction_energy_kj_per_mol": -0.1}

CS/C=C/CBr and S, S···S

{"distance_angstrom": 3.55, "interaction_energy_kj_per_mol": -12.7}
{"distance_angstrom": 3.75, "interaction_energy_kj_per_mol": -18.3}
{"distance_angstrom": 3.95, "interaction_energy_kj_per_mol": -19.7}
{"distance_angstrom": 4.15, "interaction_energy_kj_per_mol": -19.0}
{"distance_angstrom": 4.35, "interaction_energy_kj_per_mol": -17.3}
{"distance_angstrom": 4.65, "interaction_energy_kj_per_mol": -14.4}
{"distance_angstrom": 4.95, "interaction_energy_kj_per_mol": -11.6}
{"distance_angstrom": 5.45, "interaction_energy_kj_per_mol": -8.0}
{"distance_angstrom": 5.95, "interaction_energy_kj_per_mol": -5.4}
{"distance_angstrom": 6.95, "interaction_energy_kj_per_mol": -2.5}
{"distance_angstrom": 7.95, "interaction_energy_kj_per_mol": -1.3}
{"distance_angstrom": 9.95, "interaction_energy_kj_per_mol": -0.5}